Calculated bond lengths and angles (gas phase, atoms numbered as in the SMILES, hydrogens last)

**O=[N+]([O-])COc1occ(Cl)c1OC(F)(F)F**

bond: length (Å)
- O1=N2: 1.218
- N2-O3: 1.213
- N2-C4: 1.515
- C4-O5: 1.386
- O5-C6: 1.344
- C6:O7: 1.338
- O7:C8: 1.369
- C8:C9: 1.351
- C9-Cl10: 1.700
- C9:C11: 1.433
- C11-O12: 1.377
- O12-C13: 1.361
- C13-F14: 1.315
- C13-F15: 1.335
- C13-F16: 1.324
- C11:C6: 1.357

angle: value (degrees)
- O1-N2-O3: 127.1
- O1-N2-C4: 114.2
- O3-N2-C4: 118.7
- N2-C4-O5: 111.7
- C4-O5-C6: 116.0
- O5-C6-O7: 114.8
- O5-C6-C11: 134.5
- O7-C6-C11: 110.7
- C6-O7-C8: 107.4
- O7-C8-C9: 109.7
- C8-C9-Cl10: 128.0
- C8-C9-C11: 106.3
- Cl10-C9-C11: 125.8
- C9-C11-O12: 126.4

**C[Si](C)(C)N1C[C@H](O)[C@H]2NCN[C@H]2[C@H]1C(=O)O**

bond: length (Å)
- C1-Si2: 1.863
- Si2-C3: 1.867
- Si2-C4: 1.862
- Si2-N5: 1.750
- N5-C6: 1.461
- C6-C7: 1.518
- C7-O8: 1.418
- C7-C9: 1.519
- C9-N10: 1.462
- N10-C11: 1.448
- C11-N12: 1.502
- N12-C13: 1.480
- C13-C14: 1.553
- C14-C15: 1.547
- C15=O16: 1.203
- C15-O17: 1.332
- C14-N5: 1.447
- C13-C9: 1.537

angle: value (degrees)
- C1-Si2-C3: 110.3
- C1-Si2-C4: 110.6
- C1-Si2-N5: 107.8
- C3-Si2-C4: 108.6
- C3-Si2-N5: 107.0
- C4-Si2-N5: 112.5
- Si2-N5-C6: 117.6
- Si2-N5-C14: 122.5
- C6-N5-C14: 111.9
- N5-C6-C7: 108.7
- C6-C7-O8: 109.4
- C6-C7-C9: 110.7
- O8-C7-C9: 109.1
- C7-C9-N10: 115.1

**C[Si](C)(C)N1C[C@H](O)[C@H]2NCN[C@H]2[C@@H]1C(=O)O**

bond: length (Å)
- C1-Si2: 1.865
- Si2-C3: 1.862
- Si2-C4: 1.865
- Si2-N5: 1.751
- N5-C6: 1.465
- C6-C7: 1.515
- C7-O8: 1.413
- C7-C9: 1.520
- C9-N10: 1.467
- N10-C11: 1.466
- C11-N12: 1.481
- N12-C13: 1.474
- C13-C14: 1.529
- C14-C15: 1.541
- C15=O16: 1.201
- C15-O17: 1.337
- C14-N5: 1.455
- C13-C9: 1.531

angle: value (degrees)
- C1-Si2-C3: 109.7
- C1-Si2-C4: 108.7
- C1-Si2-N5: 113.4
- C3-Si2-C4: 110.3
- C3-Si2-N5: 107.5
- C4-Si2-N5: 107.1
- Si2-N5-C6: 119.1
- Si2-N5-C14: 122.2
- C6-N5-C14: 112.1
- N5-C6-C7: 110.7
- C6-C7-O8: 108.7
- C6-C7-C9: 110.6
- O8-C7-C9: 110.6
- C7-C9-N10: 108.4

**C[Si](C)(C)N1C[C@H](O)[C@@H]2NCN[C@H]2[C@@H]1C(=O)O**

bond: length (Å)
- C1-Si2: 1.867
- Si2-C3: 1.871
- Si2-C4: 1.864
- Si2-N5: 1.753
- N5-C6: 1.461
- C6-C7: 1.533
- C7-O8: 1.413
- C7-C9: 1.514
- C9-N10: 1.462
- N10-C11: 1.484
- C11-N12: 1.475
- N12-C13: 1.456
- C13-C14: 1.516
- C14-C15: 1.513
- C15=O16: 1.206
- C15-O17: 1.341
- C14-N5: 1.466
- C13-C9: 1.511

angle: value (degrees)
- C1-Si2-C3: 107.4
- C1-Si2-C4: 109.2
- C1-Si2-N5: 114.5
- C3-Si2-C4: 108.8
- C3-Si2-N5: 109.6
- C4-Si2-N5: 107.2
- Si2-N5-C6: 120.0
- Si2-N5-C14: 123.6
- C6-N5-C14: 109.9
- N5-C6-C7: 114.5
- C6-C7-O8: 109.8
- C6-C7-C9: 107.2
- O8-C7-C9: 111.4
- C7-C9-N10: 116.4

**O=CC/C(O)=C/C1CCC1**

bond: length (Å)
- O1=C2: 1.211
- C2-C3: 1.505
- C3-C4: 1.500
- C4-O5: 1.367
- C4=C6: 1.336
- C6-C7: 1.483
- C7-C8: 1.550
- C8-C9: 1.543
- C9-C10: 1.543
- C10-C7: 1.551

angle: value (degrees)
- O1-C2-C3: 124.3
- C2-C3-C4: 115.0
- C3-C4-O5: 115.8
- C3-C4-C6: 122.9
- O5-C4-C6: 121.2
- C4-C6-C7: 125.0
- C6-C7-C8: 118.7
- C6-C7-C10: 119.0
- C8-C7-C10: 87.4
- C7-C8-C9: 88.4
- C8-C9-C10: 87.9
- C9-C10-C7: 88.3